Conformers (calculated, isolated molecules, atoms numbered as in the SMILES, hydrogens last, ±0.4 kJ/mol)

**C#C[C@H]1C[C@H](C(=O)O)CC[C@H]1SC**

conformer: shape | ΔE (kJ/mol)
1: C4-C5-C6-O7 -14°; C5-C6-O8-H19 178°; C10-C11-S12-C13 -175°; C2 on C3 axial; C6 on C5 equatorial; S12 on C11 equatorial | 0.00
2: C4-C5-C6-O7 -16°; C5-C6-O8-H19 178°; C10-C11-S12-C13 -74°; C2 on C3 axial; C6 on C5 equatorial; S12 on C11 equatorial | 0.71
3: C4-C5-C6-O7 -15°; C5-C6-O8-H19 178°; C10-C11-S12-C13 42°; C2 on C3 axial; C6 on C5 equatorial; S12 on C11 equatorial | 2.72
4: C4-C5-C6-O7 -108°; C5-C6-O8-H19 -178°; C10-C11-S12-C13 41°; C2 on C3 axial; C6 on C5 equatorial; S12 on C11 equatorial | 3.33
5: C4-C5-C6-O7 127°; C5-C6-O8-H19 -179°; C10-C11-S12-C13 -176°; C2 on C3 axial; C6 on C5 equatorial; S12 on C11 equatorial | 4.14

**C#C[C@H]1C[C@@H](C(=O)O)CC[C@H]1SC**

1: C4-C5-C6-O7 9°; C5-C6-O8-H19 -179°; C10-C11-S12-C13 -142°; C2 on C3 equatorial; C6 on C5 equatorial; S12 on C11 axial | 0.00
2: C4-C5-C6-O7 -122°; C5-C6-O8-H19 179°; C10-C11-S12-C13 -141°; C2 on C3 equatorial; C6 on C5 equatorial; S12 on C11 axial | 2.09
3: C4-C5-C6-O7 13°; C5-C6-O8-H19 -178°; C10-C11-S12-C13 -76°; C2 on C3 equatorial; C6 on C5 equatorial; S12 on C11 axial | 3.08
4: C4-C5-C6-O7 118°; C5-C6-O8-H19 179°; C10-C11-S12-C13 -77°; C2 on C3 equatorial; C6 on C5 equatorial; S12 on C11 axial | 3.25
5: C4-C5-C6-O7 -119°; C5-C6-O8-H19 -180°; C10-C11-S12-C13 -77°; C2 on C3 equatorial; C6 on C5 equatorial; S12 on C11 axial | 5.53